Acidities, computed (isolated molecules, 298.15 K, ±0.5 kcal/mol)

CC(C)(C)C1CCCCC1C=O

ion formed	atom	deprotonation enthalpy (kcal/mol)
CC(C)(C)C1CCCC[C-]1C=O	C	360.8

CC(C)(C)C1CCCCC1CN

ion formed	atom	deprotonation enthalpy (kcal/mol)
CC(C)(C)C1CCCCC1C[NH-]	N	390.6

CC(C)(C)C1CCCCC1CO

ion formed	atom	deprotonation enthalpy (kcal/mol)
CC(C)(C)C1CCCCC1C[O-]	O	369.7

CC(C)(C)C1CCCCC1O

ion formed	atom	deprotonation enthalpy (kcal/mol)
CC(C)(C)C1CCCCC1[O-]	O	369.3

CC(C)(C)C1CCCCC1S

ion formed	atom	deprotonation enthalpy (kcal/mol)
CC(C)(C)C1CCCCC1[S-]	S	348.6

CC(C)(C)C1CCCCC1S(C)(=O)=O

ion formed	atom	deprotonation enthalpy (kcal/mol)
[CH2-]S(=O)(=O)C1CCCCC1C(C)(C)C	C	363.5
CC(C)(C)C1CCCC[C-]1S(C)(=O)=O	C	364.6

CC(C)(C)C1CCCCC1[N+](=O)[O-]

ion formed	atom	deprotonation enthalpy (kcal/mol)
CC(C)(C)C1CCCC[C-]1[N+](=O)[O-]	C	355.4

CC(C)C1CCCCC1C(N)=O

ion formed	atom	deprotonation enthalpy (kcal/mol)
CC(C)C1CCCCC1C([NH-])=O	N	357.3
CC(C)C1CCCC[C-]1C(N)=O	C	373.9